## Electron affinities of radicals, computed (isolated molecules, 298.15 K, ±0.4 kcal/mol)

| radical | anion | electron affinity (kcal/mol) |
| --- | --- | --- |
| CC([O])=[N+]=[N-] | CC([O-])=[N+]=[N-] | 12.1 |
| [N-]=[N+]=C[CH]C=O | [N-]=[N+]=C[CH-]C=O | 37.6 |
| CS(=O)(=O)[CH]C=[N+]=[N-] | CS(=O)(=O)[CH-]C=[N+]=[N-] | 41.2 |
| [CH2]S(=O)(=O)CC=[N+]=[N-] | [CH2-]S(=O)(=O)CC=[N+]=[N-] | 57.3 |
| [N-]=[N+]=CCB([O])O | [N-]=[N+]=CCB([O-])O | 77.7 |